# Geometry, calculated (isolated molecules, Å, at the energy minimum)

25
C11H11ClO2
C 0.323 -2.216 0.673
H 1.099 -4.140 2.281
Cl 2.517 4.695 -1.246
H -0.400 -2.493 -1.301
C -1.471 -0.895 -0.396
C -1.607 0.438 -0.381
H -1.877 2.724 -1.697
C 0.060 3.607 -1.513
H -2.613 0.827 -0.262
C 0.722 1.343 -0.026
H 0.986 0.489 0.582
C -0.199 -1.660 -0.629
O 1.201 -1.725 1.338
H -0.122 -3.141 3.087
H 0.571 -1.025 -1.058
H -2.358 -1.496 -0.244
O -0.344 -3.323 1.031
H 2.661 2.250 0.186
C 0.047 -3.868 2.297
H -0.574 -4.744 2.441
C 1.671 2.338 -0.236
C 1.335 3.457 -0.984
C -0.880 2.611 -1.292
H -0.188 4.490 -2.083
C -0.563 1.458 -0.566

Structure: COC(=O)C/C=C\c1ccc(Cl)cc1